## Conformers of COc1n[nH]nc1C(C)(C)C#C[C@@H]1CC[C@H]2NCCC[C@@H]12, calculated (isolated molecules, atoms numbered as in the SMILES, hydrogens last, ±0.1 kcal/mol)

| conformer | shape | ΔE (kcal/mol) |
| --- | --- | --- |
| 1 | C1-O2-C3-N4 4°; N6-C7-C8-C9 115°; C15 on C16 equatorial; C13 on C21 axial | 0.00 |
| 2 | C1-O2-C3-N4 -2°; N6-C7-C8-C9 4°; C15 on C16 equatorial; C13 on C21 axial | 1.04 |
| 3 | C1-O2-C3-N4 2°; N6-C7-C8-C9 117° | 2.48 |
| 4 | C1-O2-C3-N4 -1°; N6-C7-C8-C9 2° | 3.16 |
| 5 | C1-O2-C3-N4 0°; N6-C7-C8-C9 -120° | 3.73 |